**Computed bond lengths and angles of CCO[C@]12COO[C@H]1C[C@](C=O)(NC(C)=O)CN2 (gas phase, atoms numbered as in the SMILES, hydrogens last)**

bond: length (Å)
C1-C2: 1.509
C2-O3: 1.424
O3-C4: 1.401
C4-C5: 1.533
C5-O6: 1.421
O6-O7: 1.460
O7-C8: 1.424
C8-C9: 1.512
C9-C10: 1.546
C10-C11: 1.519
C11=O12: 1.208
C10-N13: 1.449
N13-C14: 1.350
C14-C15: 1.507
C14=O16: 1.227
C10-C17: 1.557
C17-N18: 1.451
C8-C4: 1.553
N18-C4: 1.453
C1-H19: 1.088
C1-H20: 1.089
C1-H21: 1.088
C2-H22: 1.093
C2-H23: 1.095
C5-H24: 1.086
C5-H25: 1.090
C8-H26: 1.092
C9-H27: 1.091
C9-H28: 1.090
C11-H29: 1.099
N13-H30: 1.009
C15-H31: 1.087
C15-H32: 1.087
C15-H33: 1.088
C17-H34: 1.088
C17-H35: 1.092
N18-H36: 1.014

angle: value (degrees)
C1-C2-O3: 107.0
C2-O3-C4: 116.6
O3-C4-C5: 107.7
O3-C4-C8: 112.7
O3-C4-N18: 110.4
C5-C4-C8: 100.7
C5-C4-N18: 110.8
C8-C4-N18: 114.1
C4-C5-O6: 106.0
C5-O6-O7: 101.9
O6-O7-C8: 101.9
O7-C8-C9: 109.0
O7-C8-C4: 104.1
C9-C8-C4: 113.7